Enthalpies of homolysis of N#CC1CCC(Cc2ccccc2)C1, computed (gas phase, 298.15 K, from a machine-learned potential, ±0.6 kcal/mol)

| bond | radicals formed | enthalpy of homolysis (kcal/mol) |
| --- | --- | --- |
| C-C | [C]#N + [CH]1CCC(Cc2ccccc2)C1 | 118.0 |
| C-H | N#CC1CCC(Cc2cc[c]cc2)C1 + [H] | 112.9 |
| C-H | N#CC1CCC(Cc2[c]cccc2)C1 + [H] | 112.7 |
| C-H | N#CC1CCC(Cc2c[c]ccc2)C1 + [H] | 112.6 |
| C-C | [CH2]C1CCC(C#N)C1 + [c]1ccccc1 | 103.5 |
| C-H | N#CC1[CH]C(Cc2ccccc2)CC1 + [H] | 98.2 |
| C-H | N#CC1[CH]CC(Cc2ccccc2)C1 + [H] | 97.9 |
| C-H | N#CC1C[CH]C(Cc2ccccc2)C1 + [H] | 97.5 |
| C-H | N#CC1CC[C](Cc2ccccc2)C1 + [H] | 95.3 |
| C-H | N#CC1CCC([CH]c2ccccc2)C1 + [H] | 88.5 |
| C-H | N#C[C]1CCC(Cc2ccccc2)C1 + [H] | 88.0 |
| C-C | N#CC1C[CH]CC1 + [CH2]c1ccccc1 | 74.9 |